Calculated vibrations (isolated molecules, harmonic)

**COC(=O)[C@H]1C=C(CCO)C1, C8H12O3**

Frequencies (harmonic, cm-1): 31, 58, 72, 146, 149, 169, 203, 259, 287, 347, 365, 386, 414, 526, 550, 660, 700, 777, 822, 868, 878, 906, 934, 961, 994, 1029, 1038, 1053, 1095, 1118, 1178, 1185, 1195, 1209, 1221, 1230, 1241, 1251, 1328, 1353, 1374, 1402, 1440, 1474, 1476, 1479, 1497, 1508, 1515, 1692, 1766, 3003, 3038, 3061, 3068, 3097, 3106, 3114, 3121, 3152, 3184, 3205, 3733
Zero-point energy: 506.5 kJ/mol
Entropy at 298.15 K (vibrations below 60 cm^-1 counted as 60): 441.8 J/(mol K)
Rotational constants (GHz): 2.199, 0.666, 0.564

**C[C@H](CC(F)(F)F)c1cccc(B(O)O)c1, C10H12BF3O2**

Frequencies (harmonic, cm-1): 15, 25, 28, 78, 94, 125, 136, 172, 218, 248, 251, 294, 322, 361, 374, 412, 429, 495, 497, 523, 533, 544, 566, 580, 603, 672, 698, 717, 725, 809, 840, 858, 890, 928, 936, 943, 996, 1000, 1016, 1029, 1044, 1061, 1110, 1134, 1148, 1175, 1188, 1199, 1244, 1285, 1296, 1312, 1340, 1353, 1378, 1386, 1410, 1421, 1426, 1469, 1480, 1506, 1511, 1528, 1631, 1652, 3045, 3059, 3068, 3119, 3122, 3139, 3150, 3173, 3176, 3198, 3862, 3896
Zero-point energy: 566.3 kJ/mol
Entropy at 298.15 K (vibrations below 60 cm^-1 counted as 60): 521.9 J/(mol K)
Rotational constants (GHz): 1.042, 0.220, 0.200

**C[C@H]1CCCC[C@](N)(/C=N/[C@@H]2CNCCN(C)[C@H]2P(C)C)C1, C17H35N4P**

Frequencies (harmonic, cm-1): 13, 28, 34, 61, 67, 73, 101, 120, 137, 150, 165, 179, 190, 201, 218, 219, 232, 245, 247, 252, 259, 273, 275, 292, 314, 334, 340, 354, 361, 374, 382, 391, 419, 439, 472, 491, 506, 512, 525, 556, 568, 685, 706, 722, 738, 752, 782, 804, 820, 826, 828, 846, 865, 873, 889, 903, 910, 929, 951, 954, 964, 967, 978, 995, 1011, 1022, 1034, 1048, 1067, 1070, 1082, 1093, 1102, 1111, 1122, 1133, 1137, 1139, 1150, 1182, 1191, 1213, 1225, 1240, 1249, 1251, 1265, 1275, 1289, 1293, 1301, 1316, 1318, 1334, 1344, 1350, 1355, 1360, 1372, 1379, 1382, 1389, 1396, 1398, 1403, 1406, 1407, 1411, 1421, 1429, 1459, 1463, 1474, 1476, 1479, 1483, 1485, 1487, 1488, 1488, 1494, 1498, 1501, 1501, 1506, 1507, 1516, 1528, 1666, 1718, 2955, 2961, 2970, 2975, 2994, 2997, 3008, 3010, 3013, 3020, 3021, 3024, 3025, 3026, 3029, 3031, 3050, 3055, 3059, 3064, 3068, 3074, 3080, 3085, 3100, 3100, 3106, 3112, 3116, 3118, 3119, 3120, 3468, 3539, 3544
Zero-point energy: 1356.4 kJ/mol
Entropy at 298.15 K (vibrations below 60 cm^-1 counted as 60): 687.5 J/(mol K)
Rotational constants (GHz): 0.461, 0.132, 0.113

**C[C@H]1CCCC[C@](N)(/C=N\[C@H]2CNCCN(C)[C@@H]2P(C)C)C1, C17H35N4P**

Frequencies (harmonic, cm-1): 29, 42, 53, 66, 78, 87, 112, 120, 126, 147, 163, 165, 179, 194, 216, 236, 247, 250, 256, 266, 274, 286, 293, 306, 321, 334, 341, 352, 370, 400, 403, 414, 428, 455, 461, 482, 517, 527, 546, 578, 604, 636, 697, 730, 761, 772, 777, 801, 817, 829, 839, 844, 858, 862, 881, 887, 910, 921, 927, 938, 948, 954, 967, 973, 999, 1010, 1037, 1050, 1062, 1074, 1083, 1088, 1096, 1115, 1118, 1128, 1130, 1149, 1171, 1182, 1193, 1197, 1204, 1214, 1248, 1250, 1268, 1276, 1286, 1300, 1308, 1314, 1320, 1329, 1336, 1341, 1349, 1358, 1363, 1372, 1378, 1389, 1392, 1396, 1402, 1403, 1403, 1417, 1425, 1449, 1453, 1460, 1462, 1470, 1478, 1481, 1488, 1491, 1495, 1496, 1497, 1497, 1500, 1507, 1508, 1510, 1518, 1533, 1654, 1703, 2960, 2962, 2990, 2996, 3003, 3011, 3012, 3014, 3020, 3022, 3025, 3026, 3028, 3034, 3053, 3056, 3062, 3066, 3067, 3071, 3074, 3080, 3080, 3084, 3092, 3097, 3106, 3108, 3111, 3130, 3145, 3161, 3450, 3555, 3555
Zero-point energy: 1358.5 kJ/mol
Entropy at 298.15 K (vibrations below 60 cm^-1 counted as 60): 678.1 J/(mol K)
Rotational constants (GHz): 0.393, 0.196, 0.154

**C1C[C@H]2CC[C@]23CCN[C@@H]3CN1, C10H18N2**

Frequencies (harmonic, cm-1): 83, 121, 199, 214, 229, 262, 328, 341, 357, 388, 408, 462, 525, 542, 569, 670, 723, 729, 788, 831, 866, 890, 902, 923, 943, 952, 964, 986, 992, 1007, 1010, 1057, 1077, 1078, 1124, 1134, 1150, 1170, 1176, 1200, 1221, 1226, 1235, 1246, 1262, 1272, 1275, 1290, 1306, 1333, 1334, 1353, 1359, 1383, 1390, 1397, 1406, 1444, 1475, 1479, 1486, 1488, 1492, 1504, 1513, 1532, 2986, 2988, 3002, 3019, 3030, 3031, 3042, 3050, 3053, 3064, 3074, 3080, 3081, 3102, 3103, 3122, 3520, 3576
Zero-point energy: 723.7 kJ/mol
Entropy at 298.15 K (vibrations below 60 cm^-1 counted as 60): 409.2 J/(mol K)
Rotational constants (GHz): 1.315, 0.992, 0.656